# Calculated conformers (isolated molecules, atoms numbered as in the SMILES, hydrogens last, from a machine-learned potential, ±0.4 kJ/mol)

## OC/C=C/[C@H](O)C1CCC1

conformer: shape | ΔE (kJ/mol)
- 1: H11-O1-C2-C3 53°; O1-C2-C3-C4 -119°; C3-C4-C5-O6 9°; C4-C5-O6-H17 59°; C4-C5-C7-C8 175° | 0.0
- 2: H11-O1-C2-C3 55°; O1-C2-C3-C4 -119°; C3-C4-C5-O6 -127°; C4-C5-O6-H17 -170°; C4-C5-C7-C8 -70° | 0.5
- 3: H11-O1-C2-C3 61°; O1-C2-C3-C4 2°; C3-C4-C5-O6 -121°; C4-C5-O6-H17 51°; C4-C5-C7-C8 172° | 0.6
- 4: H11-O1-C2-C3 -170°; O1-C2-C3-C4 -125°; C3-C4-C5-O6 -121°; C4-C5-O6-H17 55°; C4-C5-C7-C8 -69° | 2.4
- 5: H11-O1-C2-C3 -61°; O1-C2-C3-C4 -4°; C3-C4-C5-O6 -121°; C4-C5-O6-H17 54°; C4-C5-C7-C8 -172° | 2.6

## OC/C=C\[C@H](O)C1CCC1

- 1: H11-O1-C2-C3 56°; O1-C2-C3-C4 -11°; C3-C4-C5-O6 -54°; C4-C5-O6-H17 -52°; C4-C5-C7-C8 -173°; hydrogen bond O1-H···O6 1.88 Å | 0.0
- 2: H11-O1-C2-C3 -51°; O1-C2-C3-C4 -55°; C3-C4-C5-O6 -7°; C4-C5-O6-H17 54°; C4-C5-C7-C8 -170°; hydrogen bond O6-H···O1 1.88 Å | 1.1
- 3: H11-O1-C2-C3 51°; O1-C2-C3-C4 -4°; C3-C4-C5-O6 -62°; C4-C5-O6-H17 -174°; C4-C5-C7-C8 -174°; hydrogen bond O1-H···O6 1.90 Å | 1.1
- 4: H11-O1-C2-C3 -55°; O1-C2-C3-C4 129°; C3-C4-C5-O6 -140°; C4-C5-O6-H17 -172°; C4-C5-C7-C8 -71° | 3.5
- 5: H11-O1-C2-C3 52°; O1-C2-C3-C4 -111°; C3-C4-C5-O6 -140°; C4-C5-O6-H17 -174°; C4-C5-C7-C8 -176° | 4.4

## OC/C=C/[C@H](O)F

- 1: H8-O1-C2-C3 -65°; O1-C2-C3-C4 -3°; C3-C4-C5-O6 -9°; C4-C5-O6-H14 171° | 0.0
- 2: H8-O1-C2-C3 58°; O1-C2-C3-C4 -120°; C3-C4-C5-O6 -127°; C4-C5-O6-H14 176° | 0.2
- 3: H8-O1-C2-C3 179°; O1-C2-C3-C4 0°; C3-C4-C5-O6 -117°; C4-C5-O6-H14 -45° | 2.0
- 4: H8-O1-C2-C3 -172°; O1-C2-C3-C4 -127°; C3-C4-C5-O6 -21°; C4-C5-O6-H14 -47° | 3.1
- 5: H8-O1-C2-C3 -172°; O1-C2-C3-C4 -128°; C3-C4-C5-O6 -130°; C4-C5-O6-H14 175° | 4.7

## OC/C=C\[C@H](O)F

- 1: H8-O1-C2-C3 67°; O1-C2-C3-C4 -9°; C3-C4-C5-O6 64°; C4-C5-O6-H14 -52°; hydrogen bond O6-H···O1 1.95 Å | 0.0
- 2: H8-O1-C2-C3 52°; O1-C2-C3-C4 55°; C3-C4-C5-O6 3°; C4-C5-O6-H14 -47°; hydrogen bond O6-H···O1 1.80 Å | 4.2
- 3: H8-O1-C2-C3 -61°; O1-C2-C3-C4 1°; C3-C4-C5-O6 -173°; C4-C5-O6-H14 171° | 8.1
- 4: H8-O1-C2-C3 56°; O1-C2-C3-C4 0°; C3-C4-C5-O6 -70°; C4-C5-O6-H14 -179°; hydrogen bond O1-H···O6 2.05 Å | 8.7

## OC/C=C/[C@H](O)Oc1ccccc1

- 1: H14-O1-C2-C3 60°; O1-C2-C3-C4 -119°; C3-C4-C5-O6 -14°; C4-C5-O6-H20 -57°; C4-C5-O7-C8 -163° | 0.0
- 2: H14-O1-C2-C3 -178°; O1-C2-C3-C4 1°; C3-C4-C5-O6 -16°; C4-C5-O6-H20 -56°; C4-C5-O7-C8 -162° | 1.7
- 3: H14-O1-C2-C3 56°; O1-C2-C3-C4 -121°; C3-C4-C5-O6 -111°; C4-C5-O6-H20 -58°; C4-C5-O7-C8 -163° | 2.9
- 4: H14-O1-C2-C3 -169°; O1-C2-C3-C4 -125°; C3-C4-C5-O6 -17°; C4-C5-O6-H20 -54°; C4-C5-O7-C8 -163° | 3.8
- 5: H14-O1-C2-C3 -172°; O1-C2-C3-C4 -128°; C3-C4-C5-O6 125°; C4-C5-O6-H20 -54°; C4-C5-O7-C8 -162° | 5.0

## OC/C=C/[C@H](O)[SiH3]

- 1: H8-O1-C2-C3 54°; O1-C2-C3-C4 -122°; C3-C4-C5-O6 11°; C4-C5-O6-H14 54° | 0.0
- 2: H8-O1-C2-C3 -57°; O1-C2-C3-C4 120°; C3-C4-C5-O6 13°; C4-C5-O6-H14 54° | 0.2
- 3: H8-O1-C2-C3 -56°; O1-C2-C3-C4 119°; C3-C4-C5-O6 -129°; C4-C5-O6-H14 55° | 2.0
- 4: H8-O1-C2-C3 65°; O1-C2-C3-C4 115°; C3-C4-C5-O6 14°; C4-C5-O6-H14 56° | 4.7
- 5: H8-O1-C2-C3 -179°; O1-C2-C3-C4 -1°; C3-C4-C5-O6 -126°; C4-C5-O6-H14 50° | 4.9